Distorted molecules, calculated positions (Å) and forces (eV/Å, ±0.009). Atoms in the order of the SMILES, hydrogens last

[C-]#[N+]COC(C)=O:

Energy above the relaxed shape: 0.166 eV

atom,x (Å),y (Å),z (Å),Fx (eV/Å),Fy (eV/Å),Fz (eV/Å)
C1,-0.627,1.546,2.806,1.028,-0.163,-1.568
N2,0.039,1.413,1.828,-0.926,-0.208,1.515
C3,0.879,1.179,0.692,-0.388,0.627,0.509
O4,0.141,0.659,-0.379,-0.101,-1.332,0.354
C5,-0.027,-0.732,-0.296,1.652,-0.321,0.727
C6,-0.814,-1.213,-1.467,-0.444,-0.877,1.691
O7,0.495,-1.419,0.571,-1.091,1.457,-1.375
H8,1.233,2.153,0.407,0.245,0.217,-0.428
H9,1.697,0.536,0.978,0.054,-0.234,0.073
H10,-1.760,-0.720,-1.406,-0.659,0.285,-0.321
H11,-0.340,-1.017,-2.381,0.672,0.530,-1.158
H12,-0.953,-2.284,-1.356,-0.041,0.019,-0.019

CS(=O)(=O)Oc1cccc(C[N+](=O)[O-])c1:

Energy above the relaxed shape: 0.383 eV

atom,x (Å),y (Å),z (Å),Fx (eV/Å),Fy (eV/Å),Fz (eV/Å)
C1,1.439,2.153,-1.529,-0.012,0.010,0.020
S2,-0.224,2.721,-1.506,-0.024,0.031,-0.046
O3,-0.519,3.386,-2.722,0.014,-0.021,0.042
O4,-0.486,3.325,-0.245,0.008,-0.006,-0.004
O5,-1.045,1.345,-1.604,-0.012,0.004,-0.011
C6,-1.075,0.513,-0.484,0.014,0.016,-0.009
C7,-1.876,0.828,0.605,-0.207,0.384,-0.082
C8,-1.903,-0.048,1.682,-0.974,2.127,-0.750
C9,-1.139,-1.145,1.582,-0.061,-4.292,5.285
C10,-0.352,-1.516,0.561,1.010,0.228,-2.167
C11,0.506,-2.744,0.556,-0.107,0.024,0.183
N12,1.917,-2.366,0.919,0.009,0.037,0.022
O13,2.314,-2.667,2.031,-0.009,0.002,-0.037
O14,2.556,-1.758,0.074,-0.013,-0.018,0.017
C15,-0.322,-0.647,-0.528,0.226,-0.009,-0.402
H16,1.607,1.506,-0.672,0.006,0.002,-0.008
H17,1.612,1.631,-2.464,0.005,-0.007,-0.010
H18,2.065,3.039,-1.460,0.001,-0.004,0.002
H19,-2.449,1.742,0.601,0.004,0.041,-0.050
H20,-2.518,0.181,2.540,0.117,-0.182,0.003
H21,-1.158,-1.883,2.513,0.044,1.549,-1.959
H22,0.192,-3.471,1.296,-0.014,0.008,0.009
H23,0.573,-3.191,-0.432,-0.028,0.033,0.000
H24,0.285,-0.863,-1.396,-0.002,0.047,-0.046